Proton affinities (calculated, isolated molecules, 298.15 K, ±0.02 eV):

**O=[N+]([O-])Oc1ccc(CO)cc1**

ion formed: atom; proton affinity (eV)
O=[N+]([O-])Oc1ccc(C[OH2+])cc1: O; 8.048

**C=CC=CNCC=C**

C=CC=C[NH2+]CC=C: N; 9.413

**C=Cc1cc(OC)cc(S(C)(=O)=O)c1**

C=Cc1cc(OC)cc(S(C)(=O)=[OH+])c1: O; 8.685
C=Cc1cc([OH+]C)cc(S(C)(=O)=O)c1: O; 7.867

**C=CC(CF)OC(C)=O**

C=CC(CF)OC(C)=[OH+]: O; 8.698
C=CC(CF)[OH+]C(C)=O: O; 7.858

**C=Cc1coc(C(=O)OC)n1**

C=Cc1coc(C(=O)OC)[nH+]1: N; 9.285
C=Cc1coc(C(=[OH+])OC)n1: O; 8.738
C=Cc1coc(C(=O)[OH+]C)n1: O; 7.914

**CSc1cccc(NCC(C)C)c1**

CSc1cccc([NH2+]CC(C)C)c1: N; 9.702
C[SH+]c1cccc(NCC(C)C)c1: S; 9.002